Geometry (computed, isolated molecules, Å, at the energy minimum):

30
C14H14N2
C 1.36 0.68 -1.66
H 1.70 1.42 -0.95
N -2.10 1.12 -1.19
C -1.68 1.24 1.55
H 1.22 -2.50 2.90
C -2.86 1.72 1.00
H -3.64 2.15 1.61
C -0.32 -0.72 -2.61
H 1.67 -1.49 0.17
C 2.23 0.19 -2.63
H 0.86 0.35 3.57
C 1.41 -1.54 2.42
C 0.95 -1.35 0.96
H 0.06 -1.95 0.75
C 0.05 0.21 -1.64
N 1.89 -0.71 -3.55
C 0.51 -0.35 2.81
H 2.47 -1.29 2.53
H 3.25 0.55 -2.67
C 0.54 0.10 1.33
C -3.03 1.62 -0.38
C -0.69 0.70 0.73
H 0.37 -1.88 -4.28
H 1.40 0.75 1.19
C 0.63 -1.15 -3.52
C -0.95 0.70 -0.65
H -1.53 1.27 2.62
H -3.95 1.96 -0.85
H -0.49 -0.71 3.09
H -1.33 -1.09 -2.65
SMILES: c1cnc(-c2ccncc2)c(C2CCC2)c1

29
C11H14O3Si
H -3.08 -3.11 -4.38
C -1.37 -2.89 -2.25
H -0.28 3.37 1.34
C 0.96 1.95 2.39
C 1.48 0.65 2.38
C 0.35 0.21 0.29
C 0.15 -2.79 -2.17
C 1.18 -0.21 1.34
C 0.55 -2.09 -0.88
C 0.81 4.03 3.49
O -1.97 -3.49 -1.38
H -0.28 4.03 3.52
H 1.14 4.61 2.63
H 0.15 -2.64 -0.02
H 1.59 -1.21 1.35
C -0.00 -0.68 -0.84
H -1.48 -1.34 -4.59
C 0.14 2.37 1.35
C -0.16 1.50 0.31
H 0.55 -2.26 -3.03
H 0.55 -3.81 -2.17
O 1.32 2.71 3.44
H -3.34 -1.13 -3.04
H -0.80 1.81 -0.50
H 1.20 4.47 4.40
Si -2.36 -2.05 -3.65
O -0.74 -0.30 -1.74
H 1.63 -2.06 -0.76
H 2.12 0.34 3.19
SMILES: COc1ccc(C(=O)CCC(=O)[SiH3])cc1

23
C7H12N2O2
O 0.90 -1.51 0.61
H -1.01 3.08 0.59
C -1.53 2.27 0.10
C 0.39 0.86 0.33
H 1.58 -3.41 0.67
N -0.96 1.00 0.51
H -0.85 -0.76 -1.64
N 2.47 1.67 0.03
H 2.74 -2.20 1.28
H 3.49 -0.11 0.16
H -2.46 -1.44 -1.38
C 2.52 0.37 0.19
H -2.28 0.25 -1.84
O 1.10 1.98 0.11
H -2.76 0.02 0.62
C -1.77 -0.19 0.23
H -1.36 -1.02 0.79
H -1.49 2.43 -0.98
C -1.84 -0.55 -1.25
C 1.25 -0.21 0.39
H -2.57 2.28 0.41
H 2.45 -2.36 -0.47
C 1.99 -2.41 0.52
SMILES: CCN(C)c1oncc1OC

19
C8H9NO
C -1.18 0.59 1.72
N -0.53 0.01 -2.94
C -1.30 0.18 -1.87
H -2.01 0.50 2.41
C 0.78 -0.20 -2.73
H -0.81 1.62 1.73
C 1.34 -0.26 -1.46
H -0.44 -1.39 1.99
H -2.35 0.35 -2.04
H 0.28 -0.20 3.08
C -0.06 -0.37 2.05
C 0.54 -0.09 -0.34
C -0.82 0.14 -0.56
H 1.81 -0.98 1.13
H 1.39 -0.33 -3.61
H 2.40 -0.45 -1.35
H 1.61 0.75 1.30
O -1.73 0.31 0.43
C 1.08 -0.17 1.06
SMILES: c1cc2c(cn1)OCCC2

21
C7H10O3S
H 0.86 -2.09 -1.92
O 1.31 0.21 2.87
C -0.45 2.06 -3.72
H -0.75 3.11 -3.65
C 0.63 -1.12 -0.03
H 0.48 1.99 -4.28
H -1.66 -1.44 4.29
C 0.36 -0.07 2.20
H -0.75 0.45 0.44
H -1.24 1.50 -4.21
O 0.95 -2.12 0.58
C 0.26 -0.15 -2.36
H -0.53 -0.10 4.66
H 0.30 -0.37 -3.42
C -0.70 -0.99 4.06
O -0.76 -0.64 2.67
C 0.59 -1.13 -1.50
S -0.22 1.49 -2.03
H 0.95 0.95 0.43
C 0.26 0.15 0.71
H 0.11 -1.70 4.22
SMILES: COC(=O)CC(=O)/C=C\SC

15
C6H7NO
H -2.31 0.57 -0.61
C 1.55 -0.97 0.02
H 0.96 1.18 1.28
O -1.27 2.29 1.75
C -2.43 0.63 0.47
H 1.56 -1.95 0.49
H -3.32 1.21 0.73
H 2.38 -1.36 -3.60
C 2.14 -1.25 -2.57
N 0.20 -0.43 0.18
C 1.87 -1.13 -1.40
C 0.11 0.65 0.84
H -2.52 -0.39 0.84
C -1.23 1.28 1.08
H 2.31 -0.35 0.50
SMILES: C#CC/N=C/C(C)=O